**Electron affinities of radicals (calculated, gas phase, 298.15 K, from a machine-learned potential, ±2 kJ/mol)**

| radical | anion | electron affinity (kJ/mol) |
| --- | --- | --- |
| COC(=O)c1cccc(C(=O)NC[NH])c1 | COC(=O)c1cccc(C(=O)NC[NH-])c1 | 154 |
| [CH2]C(=O)OC1CCN(OC)C1 | [CH2-]C(=O)OC1CCN(OC)C1 | 182 |
| C=CCNC(=O)C([NH])C=O | C=CCNC(=O)C([NH-])C=O | 189 |
| C=CCNC(=O)[C](N)C=O | C=CCNC(=O)[C-](N)C=O | 213 |
| CC(C)(C)C1=CC=C(Br)[N]1 | CC(C)(C)c1ccc(Br)[n-]1 | 238 |
| [O]CCCCCO | [O-]CCCCCO | 254 |
| Cc1nncc(CC2CS2)c1[NH] | Cc1nncc(CC2CS2)c1[NH-] | 270 |
| COC(=O)c1cccc(C(=O)[N]CN)c1 | COC(=O)c1cccc(C(=O)[N-]CN)c1 | 311 |
| C=CC[N]C(=O)C(N)C=O | C=CC[N-]C(=O)C(N)C=O | 332 |